## Bond dissociation enthalpies (computed, isolated molecules, 298.15 K, ±0.02 eV)

### Cc1ccnc(N)c1

bond: radicals formed, bond dissociation enthalpy (eV)
C-H: [CH2]c1ccnc(N)c1 + [H] (hydrogen atom), 3.951
N-H: Cc1ccnc([NH])c1 + [H] (hydrogen atom), 4.114
C-C: [CH3] (methyl radical) + Nc1c[c]ccn1, 4.481
C-N: Cc1c[c]ncc1 + [NH2] (amino radical), 4.550
C-H: Cc1c[c]nc(N)c1 + [H] (hydrogen atom), 4.661
C-H: Cc1[c]c(N)ncc1 + [H] (hydrogen atom), 4.897
C-H: Cc1[c]cnc(N)c1 + [H] (hydrogen atom), 4.958

### Cc1ccnc(S)c1

C-S: Cc1c[c]ncc1 + [SH] (sulfanyl radical), 3.690
S-H: Cc1ccnc([S])c1 + [H] (hydrogen atom), 3.738
C-H: [CH2]c1ccnc(S)c1 + [H] (hydrogen atom), 3.949
C-C: [CH3] (methyl radical) + Sc1c[c]ccn1, 4.498
C-H: Cc1c[c]nc(S)c1 + [H] (hydrogen atom), 4.677
C-H: Cc1[c]c(S)ncc1 + [H] (hydrogen atom), 4.921
C-H: Cc1[c]cnc(S)c1 + [H] (hydrogen atom), 4.942

### Clc1ccncc1

C-Cl: [Cl] (chlorine atom) + [c]1ccncc1, 4.162
C-H: Clc1c[c]ncc1 + [H] (hydrogen atom), 4.666
C-H: Clc1[c]cncc1 + [H] (hydrogen atom), 4.987